Conformers (computed, gas phase, atoms numbered as in the SMILES, hydrogens last, from a machine-learned potential, ±0.4 kJ/mol)

NS(=O)(=O)[C@H]1CCC[C@H]1Oc1cccnc1:

{"conformer": "1", "shape": "H17-N1-S2-O3 -38°; N1-S2-C5-C6 -53°; C8-C9-O10-C11 -76°; C9-O10-C11-C12 -9°", "energy_above_the_lowest_kj_per_mol": 0.0}
{"conformer": "2", "shape": "H17-N1-S2-O3 155°; N1-S2-C5-C6 -50°; C8-C9-O10-C11 -77°; C9-O10-C11-C12 176°", "energy_above_the_lowest_kj_per_mol": 1.8}
{"conformer": "3", "shape": "H17-N1-S2-O3 111°; N1-S2-C5-C6 177°; C8-C9-O10-C11 -152°; C9-O10-C11-C12 -14°", "energy_above_the_lowest_kj_per_mol": 3.5}
{"conformer": "4", "shape": "H17-N1-S2-O3 112°; N1-S2-C5-C6 176°; C8-C9-O10-C11 -155°; C9-O10-C11-C12 170°", "energy_above_the_lowest_kj_per_mol": 3.6}
{"conformer": "5", "shape": "H17-N1-S2-O3 -133°; N1-S2-C5-C6 75°; C8-C9-O10-C11 -81°; C9-O10-C11-C12 -177°", "energy_above_the_lowest_kj_per_mol": 5.9}

NS(=O)(=O)[C@H]1CCC[C@H]1S(=O)(=O)NC1C[C@@H]2CCCC[C@H]2C1:

{"conformer": "1", "shape": "H23-N1-S2-O3 160°; N1-S2-C5-C6 -71°; C8-C9-S10-O11 -70°; C9-S10-N13-C14 71°; S10-N13-C14-C15 144°; C15 on C16 equatorial; C22 on C21 equatorial; hydrogen bond N1-H···O12 2.00 Å; hydrogen bond N13-H···O4 2.02 Å", "energy_above_the_lowest_kj_per_mol": 0.0}
{"conformer": "2", "shape": "H23-N1-S2-O3 -30°; N1-S2-C5-C6 178°; C8-C9-S10-O11 -177°; C9-S10-N13-C14 -140°; S10-N13-C14-C15 78°; C15 on C16 equatorial; C22 on C21 equatorial; hydrogen bond N1-H···O11 2.00 Å; hydrogen bond N13-H···O4 1.97 Å", "energy_above_the_lowest_kj_per_mol": 5.5}
{"conformer": "3", "shape": "H23-N1-S2-O3 4°; N1-S2-C5-C6 65°; C8-C9-S10-O11 63°; C9-S10-N13-C14 66°; S10-N13-C14-C15 -162°; C15 on C16 equatorial; C22 on C21 equatorial; hydrogen bond N13-H···O4 2.09 Å", "energy_above_the_lowest_kj_per_mol": 8.5}
{"conformer": "4", "shape": "H23-N1-S2-O3 105°; N1-S2-C5-C6 178°; C8-C9-S10-O11 60°; C9-S10-N13-C14 73°; S10-N13-C14-C15 145°; C15 on C16 equatorial; C22 on C21 equatorial; hydrogen bond N1-H···O11 2.08 Å", "energy_above_the_lowest_kj_per_mol": 10.7}
{"conformer": "5", "shape": "H23-N1-S2-O3 -157°; N1-S2-C5-C6 -174°; C8-C9-S10-O11 -67°; C9-S10-N13-C14 131°; S10-N13-C14-C15 -77°; C15 on C16 equatorial; C22 on C21 equatorial; hydrogen bond N13-H···O4 2.14 Å", "energy_above_the_lowest_kj_per_mol": 15.3}

NS(=O)(=O)[C@H]1CCC[C@H]1S(=O)(=O)N[C@@H]1C[C@@H]2CCCC[C@@H]2C1:

{"conformer": "1", "shape": "H23-N1-S2-O3 30°; N1-S2-C5-C6 -72°; C8-C9-S10-O11 58°; C9-S10-N13-C14 73°; S10-N13-C14-C15 -89°; hydrogen bond N1-H···O11 2.00 Å; hydrogen bond N13-H···O4 2.01 Å", "energy_above_the_lowest_kj_per_mol": 0.0}
{"conformer": "2", "shape": "H23-N1-S2-O3 159°; N1-S2-C5-C6 -71°; C8-C9-S10-O11 58°; C9-S10-N13-C14 147°; S10-N13-C14-C15 -171°; hydrogen bond N1-H···O11 2.01 Å; hydrogen bond N13-H···O4 2.01 Å", "energy_above_the_lowest_kj_per_mol": 3.3}
{"conformer": "3", "shape": "H23-N1-S2-O3 0°; N1-S2-C5-C6 62°; C8-C9-S10-O11 -65°; C9-S10-N13-C14 117°; S10-N13-C14-C15 -70°; C15 on C16 equatorial; C22 on C21 axial; hydrogen bond N13-H···O3 2.19 Å", "energy_above_the_lowest_kj_per_mol": 4.9}
{"conformer": "4", "shape": "H23-N1-S2-O3 111°; N1-S2-C5-C6 175°; C8-C9-S10-O11 55°; C9-S10-N13-C14 102°; S10-N13-C14-C15 -162°; C15 on C16 axial; C22 on C21 equatorial; hydrogen bond N1-H···O11 2.12 Å", "energy_above_the_lowest_kj_per_mol": 5.3}
{"conformer": "5", "shape": "H23-N1-S2-O3 111°; N1-S2-C5-C6 175°; C8-C9-S10-O11 56°; C9-S10-N13-C14 103°; S10-N13-C14-C15 -160°; C15 on C16 axial; C22 on C21 equatorial; hydrogen bond N1-H···O11 2.12 Å", "energy_above_the_lowest_kj_per_mol": 5.4}

NS(=O)(=O)[C@H]1CCC[C@@H]1[N+](=O)[O-]:

{"conformer": "1", "shape": "H13-N1-S2-O3 7°; N1-S2-C5-C6 -176°; C8-C9-N10-O11 -79°", "energy_above_the_lowest_kj_per_mol": 0.0}
{"conformer": "2", "shape": "H13-N1-S2-O3 -4°; N1-S2-C5-C6 69°; C8-C9-N10-O11 89°", "energy_above_the_lowest_kj_per_mol": 3.9}
{"conformer": "3", "shape": "H13-N1-S2-O3 -134°; N1-S2-C5-C6 -64°; C8-C9-N10-O11 87°", "energy_above_the_lowest_kj_per_mol": 4.4}
{"conformer": "4", "shape": "H13-N1-S2-O3 126°; N1-S2-C5-C6 -57°; C8-C9-N10-O11 -82°", "energy_above_the_lowest_kj_per_mol": 6.3}

NS(=O)(=O)[C@H]1CCC[C@H]2[C@H](OCS[C@H]2CO)[C@@H]1F:

{"conformer": "1", "shape": "H19-N1-S2-O3 41°; N1-S2-C5-C6 165°; S13-C14-C15-O16 -180°; C14-C15-O16-H35 179°; C8 on C9 axial; C17 on C10 equatorial; C15 on C14 equatorial", "energy_above_the_lowest_kj_per_mol": 0.0}
{"conformer": "2", "shape": "H19-N1-S2-O3 -31°; N1-S2-C5-C6 161°; S13-C14-C15-O16 180°; C14-C15-O16-H35 178°; C8 on C9 axial; C17 on C10 equatorial; C15 on C14 equatorial", "energy_above_the_lowest_kj_per_mol": 2.2}
{"conformer": "3", "shape": "H19-N1-S2-O3 15°; N1-S2-C5-C6 -87°; S13-C14-C15-O16 180°; C14-C15-O16-H35 178°; C8 on C9 axial; C17 on C10 equatorial; C15 on C14 equatorial", "energy_above_the_lowest_kj_per_mol": 12.1}
{"conformer": "4", "shape": "H19-N1-S2-O3 -27°; N1-S2-C5-C6 168°; S13-C14-C15-O16 -73°; C14-C15-O16-H35 167°; C8 on C9 axial; C17 on C10 equatorial; C15 on C14 equatorial", "energy_above_the_lowest_kj_per_mol": 13.4}
{"conformer": "5", "shape": "H19-N1-S2-O3 2°; N1-S2-C5-C6 49°; S13-C14-C15-O16 -69°; C14-C15-O16-H35 56°; C8 on C9 axial; C17 on C10 equatorial; C15 on C14 equatorial", "energy_above_the_lowest_kj_per_mol": 16.2}

NS(=O)(=O)[C@H]1CCC[C@H]2C[C@@H]21:

{"conformer": "1", "shape": "H12-N1-S2-O3 -9°; N1-S2-C5-C6 179°", "energy_above_the_lowest_kj_per_mol": 0.0}
{"conformer": "2", "shape": "H12-N1-S2-O3 126°; N1-S2-C5-C6 63°", "energy_above_the_lowest_kj_per_mol": 1.9}
{"conformer": "3", "shape": "H12-N1-S2-O3 -3°; N1-S2-C5-C6 -60°", "energy_above_the_lowest_kj_per_mol": 2.4}
{"conformer": "4", "shape": "H12-N1-S2-O3 176°; N1-S2-C5-C6 -177°", "energy_above_the_lowest_kj_per_mol": 2.5}